Computed forces (±0.2 kcal/mol/Å), one bond to hydrogen stretched or pressed. Atoms in the order of the SMILES, hydrogens last

molecule              bond    relaxed length (Å)  length (Å)  force on H, away from its neighbour (kcal/mol/Å)  energy above the relaxed shape (kcal/mol)
COC(=O)COCOC[SiH3]    C1–H12  1.087               0.999       87.2                                              3.5
CN(C)CBBr             C1–H9   1.088               1.198       -61.0                                             3.7
CS(=O)(=O)/C=C(\O)CO  C1–H12  1.086               1.305       -94.3                                             12.6
C/N=C(/Br)CCOC        C8–H17  1.093               1.006       83.5                                              3.3